**Conformers (calculated, gas phase, atoms numbered as in the SMILES, hydrogens last, ±0.4 kJ/mol)**

C=C[C@H](NC(C)=O)OC/C=C/N(C)C:

| conformer | shape | ΔE (kJ/mol) |
| --- | --- | --- |
| 1 | C1-C2-C3-N4 124°; C2-C3-N4-C5 132°; C3-N4-C5-C6 177°; C2-C3-O8-C9 -163°; C3-O8-C9-C10 71° | 0.0 |
| 2 | C1-C2-C3-N4 123°; C2-C3-N4-C5 138°; C3-N4-C5-C6 175°; C2-C3-O8-C9 -169°; C3-O8-C9-C10 172° | 10.7 |
| 3 | C1-C2-C3-N4 126°; C2-C3-N4-C5 129°; C3-N4-C5-C6 165°; C2-C3-O8-C9 -145°; C3-O8-C9-C10 -56° | 10.7 |
| 4 | C1-C2-C3-N4 -116°; C2-C3-N4-C5 100°; C3-N4-C5-C6 178°; C2-C3-O8-C9 -72°; C3-O8-C9-C10 -66° | 15.7 |
| 5 | C1-C2-C3-N4 115°; C2-C3-N4-C5 156°; C3-N4-C5-C6 171°; C2-C3-O8-C9 -90°; C3-O8-C9-C10 -178° | 15.8 |

O=S(=O)(N[C@H]1C[C@H]2CNN[C@H]2N1)c1cccc(CO)c1:

| conformer | shape | ΔE (kJ/mol) |
| --- | --- | --- |
| 1 | O1-S2-N4-C5 45°; S2-N4-C5-C6 88°; O1-S2-C13-C14 -4°; C16-C17-C18-O19 175°; C17-C18-O19-H37 -68° | 0.0 |
| 2 | O1-S2-N4-C5 157°; S2-N4-C5-C6 166°; O1-S2-C13-C14 31°; C16-C17-C18-O19 -154°; C17-C18-O19-H37 61° | 9.1 |
| 3 | O1-S2-N4-C5 25°; S2-N4-C5-C6 167°; O1-S2-C13-C14 -6°; C16-C17-C18-O19 -141°; C17-C18-O19-H37 62° | 9.9 |
| 4 | O1-S2-N4-C5 -177°; S2-N4-C5-C6 90°; O1-S2-C13-C14 -140°; C16-C17-C18-O19 -154°; C17-C18-O19-H37 -168° | 13.8 |
| 5 | O1-S2-N4-C5 -174°; S2-N4-C5-C6 95°; O1-S2-C13-C14 35°; C16-C17-C18-O19 18°; C17-C18-O19-H37 -171° | 13.9 |